Tautomeric equilibria, calculated (gas phase, 298.15 K, from a machine-learned potential, ±0.7 kcal/mol)

| tautomer A | tautomer B | ΔH (A to B) (kcal/mol) | ΔG (A to B) (kcal/mol) |
| --- | --- | --- | --- |
| C#CCNC(=O)C(CC1CC1)C1CC1 | C#CCNC(O)=C(CC1CC1)C1CC1 | 25.9 | 26.6 |
| C#CCNC(=O)C(CC1CC1)C1CC1 | C#CCN=C(O)C(CC1CC1)C1CC1 | 15.3 | 16.0 |
| c1ccc(CCCc2cccc3c2NCC3)nc1 | C1=CNC(=CCCc2cccc3c2NCC3)C=C1 | 21.1 | 21.1 |
| CNc1cccc2c1CCC(C(C)=O)C2 | CNc1cccc2c1CCC(=C(C)O)C2 | 11.3 | 10.8 |
| CNc1cccc2c1CCC(C(C)=O)C2 | C=C(O)C1CCc2c(cccc2NC)C1 | 11.3 | 11.3 |
| CN(C)C1CC(=O)N(c2ccccc2)C1 | CN(C)C1C=C(O)N(c2ccccc2)C1 | 27.7 | 27.6 |